Proton affinities of CCNC(=O)NCC1CC1, computed (gas phase, 298.15 K, ±0.02 eV)

ion formed	atom	proton affinity (eV)
CCNC(=[OH+])NCC1CC1	O	9.600